Bond dissociation enthalpy by substituent (computed, isolated molecules, 298.15 K, from a machine-learned potential, ±2 kJ/mol)

| substituent | molecule | product | bond dissociation enthalpy (kJ/mol) |
| --- | --- | --- | --- |
| acetyl | CC(=O)c1ccc(C=O)cc1 | CC(=O)c1[c]cc(C=O)cc1 + [H] | 469 |
| hydroxymethyl | O=Cc1ccc(CO)cc1 | O=Cc1c[c]c(CO)cc1 + [H] | 472 |
| ethyl | CCc1ccc(C=O)cc1 | CCc1[c]cc(C=O)cc1 + [H] | 472 |
| methoxycarbonyl | COC(=O)c1ccc(C=O)cc1 | COC(=O)c1[c]cc(C=O)cc1 + [H] | 476 |
| fluoro | O=Cc1ccc(F)cc1 | O=Cc1c[c]c(F)cc1 + [H] | 484 |

| substituent | molecule | product | bond dissociation enthalpy (kJ/mol) |
| --- | --- | --- | --- |
| H | C=CCCC(=O)OC(C)=O | [CH2]CC=C + CC(=O)O[C]=O | 378 |
| difluoromethyl | C=CCCC(=O)OC(=O)CC(F)F | [CH2]CC=C + O=[C]OC(=O)CC(F)F | 382 |
| acetamido | C=CCCC(=O)OC(=O)CNC(C)=O | [CH2]CC=C + CC(=O)NCC(=O)O[C]=O | 384 |
| phenyl | C=CCCC(=O)OC(=O)Cc1ccccc1 | [CH2]CC=C + O=[C]OC(=O)Cc1ccccc1 | 386 |
| 4-cyanophenyl | C=CCCC(=O)OC(=O)Cc1ccc(C#N)cc1 | [CH2]CC=C + N#Cc1ccc(CC(=O)O[C]=O)cc1 | 388 |

| substituent | molecule | product | bond dissociation enthalpy (kJ/mol) |
| --- | --- | --- | --- |
| carbamoyl | CC(C)c1cnc(C(N)=O)nc1 | CC(C)c1[c]nc(C(N)=O)nc1 + [H] | 441 |
| mercapto | CC(C)c1cnc(S)nc1 | CC(C)c1[c]nc(S)nc1 + [H] | 442 |
| acetamido | CC(=O)Nc1ncc(C(C)C)cn1 | CC(=O)Nc1n[c]c(C(C)C)cn1 + [H] | 442 |
| hydroxymethyl | CC(C)c1cnc(CO)nc1 | CC(C)c1[c]nc(CO)nc1 + [H] | 445 |
| chloro | CC(C)c1cnc(Cl)nc1 | CC(C)c1[c]nc(Cl)nc1 + [H] | 445 |